**Computed reaction enthalpies from bond strengths (isolated molecules, 298.15 K, bond dissociation enthalpies in kJ/mol, machine-learned potential, ±2 kJ/mol)**

COC=CC1CO1 + S (hydrogen sulfide) → COC(S)=CC1CO1 + [H][H] (hydrogen): ΔH 47 kJ/mol
  broken: C-H in COC=CC1CO1 457, S-H in S (hydrogen sulfide) 380
  formed: C-S in COC(S)=CC1CO1 355, H-H in [H][H] (hydrogen) 435

O=[N+]([O-])c1cocc1O + CCl (chloromethane) → C[N+](=O)[O-] (nitromethane) + Oc1cocc1Cl: ΔH 10 kJ/mol
  broken: N-C in O=[N+]([O-])c1cocc1O 340, C-Cl in CCl (chloromethane) 350
  formed: N-C in C[N+](=O)[O-] (nitromethane) 253, C-Cl in Oc1cocc1Cl 427

CSC1=NCCO1 + N (ammonia) → CN (methylamine) + SC1=NCCO1: ΔH 48 kJ/mol
  broken: C-S in CSC1=NCCO1 319, N-H in N (ammonia) 449
  formed: C-N in CN (methylamine) 352, S-H in SC1=NCCO1 368

C=CN1CCNCC1 + N (ammonia) → C=CN + C1CNCCN1: ΔH 30 kJ/mol
  broken: C-N in C=CN1CCNCC1 403, N-H in N (ammonia) 449
  formed: C-N in C=CN 427, N-H in C1CNCCN1 395